Effects of one substituent, calculated (gas phase, 298.15 K, machine-learned potential, ±0.6 kcal/mol)

**Addition of methanol to the carbonyl group with CO**

substituent: molecule | product | reaction enthalpy (kcal/mol)
mercapto: CCCC(=O)c1cccc(S)c1 | CCCC(O)(OC)c1cccc(S)c1 | -6.8
methyl: CCCC(=O)c1cccc(C)c1 | CCCC(O)(OC)c1cccc(C)c1 | -7.2
trifluoromethyl: CCCC(=O)c1cccc(C(F)(F)F)c1 | CCCC(O)(OC)c1cccc(C(F)(F)F)c1 | -7.5
tert-butyl: CCCC(=O)c1cccc(C(C)(C)C)c1 | CCCC(O)(OC)c1cccc(C(C)(C)C)c1 | -7.3
phenyl: CCCC(=O)c1cccc(-c2ccccc2)c1 | CCCC(O)(OC)c1cccc(-c2ccccc2)c1 | -7.4
bromo: CCCC(=O)c1cccc(Br)c1 | CCCC(O)(OC)c1cccc(Br)c1 | -7.2
dimethylamino: CCCC(=O)c1cccc(N(C)C)c1 | CCCC(O)(OC)c1cccc(N(C)C)c1 | -6.3
benzyl: CCCC(=O)c1cccc(Cc2ccccc2)c1 | CCCC(O)(OC)c1cccc(Cc2ccccc2)c1 | -7.1

**Bond dissociation enthalpy**

substituent: molecule | product | bond dissociation enthalpy (kcal/mol)
benzyl: O=C(CCc1ccccc1)CC(O)CCl | [O]C(CCl)CC(=O)CCc1ccccc1 + [H] | 108.7
trimethylsilyl: C[Si](C)(C)CC(=O)CC(O)CCl | C[Si](C)(C)CC(=O)CC([O])CCl + [H] | 108.8
nitro: O=C(CC(O)CCl)C[N+](=O)[O-] | [O]C(CCl)CC(=O)C[N+](=O)[O-] + [H] | 109.3
H: CC(=O)CC(O)CCl | CC(=O)CC([O])CCl + [H] | 108.9
trifluoromethoxy: O=C(COC(F)(F)F)CC(O)CCl | [O]C(CCl)CC(=O)COC(F)(F)F + [H] | 109.0
trifluoromethyl: O=C(CC(O)CCl)CC(F)(F)F | [O]C(CCl)CC(=O)CC(F)(F)F + [H] | 108.8
2-furyl: O=C(Cc1ccco1)CC(O)CCl | [O]C(CCl)CC(=O)Cc1ccco1 + [H] | 108.6

substituent: molecule | product | bond dissociation enthalpy (kcal/mol)
fluoro: CC(=O)Nc1ccncc1F | CC(=O)Nc1ccn[c]c1F + [H] | 108.1
methoxy: COc1cnccc1NC(C)=O | COc1[c]nccc1NC(C)=O + [H] | 105.7
dimethylamino: CC(=O)Nc1ccncc1N(C)C | CC(=O)Nc1ccn[c]c1N(C)C + [H] | 105.7
carboxy: CC(=O)Nc1ccncc1C(=O)O | CC(=O)Nc1ccn[c]c1C(=O)O + [H] | 107.6
phenyl: CC(=O)Nc1ccncc1-c1ccccc1 | CC(=O)Nc1ccn[c]c1-c1ccccc1 + [H] | 107.0
benzyl: CC(=O)Nc1ccncc1Cc1ccccc1 | CC(=O)Nc1ccn[c]c1Cc1ccccc1 + [H] | 107.0
vinyl: C=Cc1cnccc1NC(C)=O | C=Cc1[c]nccc1NC(C)=O + [H] | 107.1
H: CC(=O)Nc1ccncc1 | CC(=O)Nc1c[c]ncc1 + [H] | 107.5